**Isomers (calculated, isolated molecules, 298.15 K, machine-learned potential, ±0.3 kcal/mol)**

**C11H17N7OS**

isomer,ΔH relative to the lowest isomer listed (kcal/mol)
C[C@@H]1CCO[C@]2(/N=N/c3ccnnn3)CSC[C@@]12NN,1.6
C[C@@H]1CCO[C@@]2(/N=N/c3ccnnn3)CSC[C@@]12NN,0.0

**C17H21N5O**

isomer,ΔH relative to the lowest isomer listed (kcal/mol)
OC[C@@H]1Cc2cc(CN[C@@H]3CNCc4cncnc43)ccc2N1,1.0
OC[C@@H]1Cc2cc(CN[C@H]3CNCc4cncnc43)ccc2N1,0.0